**Calculated reaction thermochemistry (isolated molecules, 298.15 K, from a machine-learned potential, ±2 kJ/mol)**

reaction: heat of reaction (kJ/mol), Gibbs energy of reaction (kJ/mol)
COOCC(C)C = C=C(C)COOC + [H][H]: 122, 87
COOCC(C)(C)O = C=C(C)COOC + O: 61, 13
COOCC1(C)CC=CCC1 = C=C(C)COOC + C=CC=C: 163, 101
COOCC(C)(C)Cl = C=C(C)COOC + Cl: 74, 28
C=C(CCl)COOC + Cl = C=C(C)COOC + ClCl: 116, 115
COOCC(C)CCl = C=C(C)COOC + Cl: 60, 16
C=C(C)C(Cl)OOC + Cl = C=C(C)COOC + ClCl: 137, 135
COOCC(C)(Br)CBr = C=C(C)COOC + BrBr: 120, 71
C=C(O)C(Cl)c1cccs1 + Cl = C=C(O)Cc1cccs1 + ClCl: 113, 109
C=C(C)O + Cc1cccs1 = C=C(O)Cc1cccs1 + C: -7, 3
C=C(O)Cc1ccc([N+](=O)[O-])s1 + O = C=C(O)Cc1cccs1 + O[N+](=O)[O-]: 112, 106
CC(O)(Br)Cc1cccs1 = C=C(O)Cc1cccs1 + Br: 81, 32
CC(O)(Cl)Cc1cccs1 = C=C(O)Cc1cccs1 + Cl: 76, 28
C=C(O)Cc1sccc1Cl + Cl = C=C(O)Cc1cccs1 + ClCl: 120, 117
CC(O)Cc1cccs1 = C=C(O)Cc1cccs1 + [H][H]: 115, 78
C=C(O)Cc1ccc(Cl)s1 + Cl = C=C(O)Cc1cccs1 + ClCl: 106, 105